Effects of one substituent, computed (gas phase, 298.15 K, ±0.5 kcal/mol)

Bond dissociation enthalpy

substituent	molecule	product	bond dissociation enthalpy (kcal/mol)
cyclopropyl	CC(O)(O)CC1CC1	CC(O)(O)[CH]C1CC1 + [H]	99.1
methoxy	COCC(C)(O)O	CO[CH]C(C)(O)O + [H]	98.0
4-methylphenyl	Cc1ccc(CC(C)(O)O)cc1	Cc1ccc([CH]C(C)(O)O)cc1 + [H]	91.2
methoxycarbonyl	COC(=O)CC(C)(O)O	COC(=O)[CH]C(C)(O)O + [H]	98.0
2-hydroxyethyl	CC(O)(O)CCCO	CC(O)(O)[CH]CCO + [H]	97.9
acetyl	CC(=O)CC(C)(O)O	CC(=O)[CH]C(C)(O)O + [H]	95.7
H	CC(C)(O)O	[CH2]C(C)(O)O + [H]	103.4

Hydrogenation of the C=O bond with [H][H]

substituent	molecule	product	reaction enthalpy (kcal/mol)
4-methoxyphenyl	COc1ccc(C(O)C(=O)C[Si](C)(C)C)cc1	COc1ccc(C(O)C(O)C[Si](C)(C)C)cc1	-11.2
4-cyanophenyl	C[Si](C)(C)CC(=O)C(O)c1ccc(C#N)cc1	C[Si](C)(C)CC(O)C(O)c1ccc(C#N)cc1	-11.2
4-fluorophenyl	C[Si](C)(C)CC(=O)C(O)c1ccc(F)cc1	C[Si](C)(C)CC(O)C(O)c1ccc(F)cc1	-10.7
methylsulfonyl	C[Si](C)(C)CC(=O)C(O)S(C)(=O)=O	C[Si](C)(C)CC(O)C(O)S(C)(=O)=O	-14.8
H	C[Si](C)(C)CC(=O)CO	C[Si](C)(C)CC(O)CO	-10.3
carboxy	C[Si](C)(C)CC(=O)C(O)C(=O)O	C[Si](C)(C)CC(O)C(O)C(=O)O	-11.3

Proton affinity

substituent	molecule	product	proton affinity (kcal/mol)
methyl	CCNC(=O)OCSC	CCNC(=[OH+])OCSC	213.0
amino	CSCOC(=O)NCN	CSCOC(=[OH+])NCN	219.2
methylthio	CSCNC(=O)OCSC	CSCNC(=[OH+])OCSC	211.1
mercapto	CSCOC(=O)NCS	CSCOC(=[OH+])NCS	208.9
methoxy	COCNC(=O)OCSC	COCNC(=[OH+])OCSC	211.2
ethyl	CCCNC(=O)OCSC	CCCNC(=[OH+])OCSC	213.6
methylsulfonyl	CSCOC(=O)NCS(C)(=O)=O	CSCOC(=[OH+])NCS(C)(=O)=O	207.3
isopropyl	CSCOC(=O)NCC(C)C	CSCOC(=[OH+])NCC(C)C	213.8
chloro	CSCOC(=O)NCCl	CSCOC(=[OH+])NCCl	205.7
trifluoromethyl	CSCOC(=O)NCC(F)(F)F	CSCOC(=[OH+])NCC(F)(F)F	204.9
carboxy	CSCOC(=O)NCC(=O)O	CSCOC(=[OH+])NCC(=O)O	211.1
acetoxy	CSCOC(=O)NCOC(C)=O	CSCOC(=[OH+])NCOC(C)=O	215.8